## Conformers (computed, isolated molecules, atoms numbered as in the SMILES, hydrogens last, ±0.004 eV)

### COCc1cccc(/C=C\C(=O)OC)c1

conformer,shape,relative energy (eV)
1,C1-O2-C3-C4 68°; O2-C3-C4-C5 71°; C7-C8-C9-C10 -146°; C9-C10-C11-O12 1°; C10-C11-O13-C14 -178°,0.000
2,C1-O2-C3-C4 -69°; O2-C3-C4-C5 -47°; C7-C8-C9-C10 179°; C9-C10-C11-O12 -2°; C10-C11-O13-C14 180°,0.005
3,C1-O2-C3-C4 69°; O2-C3-C4-C5 -134°; C7-C8-C9-C10 -3°; C9-C10-C11-O12 3°; C10-C11-O13-C14 -180°,0.018
4,C1-O2-C3-C4 -68°; O2-C3-C4-C5 131°; C7-C8-C9-C10 -29°; C9-C10-C11-O12 -2°; C10-C11-O13-C14 179°,0.024
5,C1-O2-C3-C4 176°; O2-C3-C4-C5 136°; C7-C8-C9-C10 -146°; C9-C10-C11-O12 -130°; C10-C11-O13-C14 -174°,0.031

### OCc1csc(F)n1

conformer,shape,relative energy (eV)
1,H9-O1-C2-C3 -52°; O1-C2-C3-C4 -125°,0.000
2,H9-O1-C2-C3 -179°; O1-C2-C3-C4 0°,0.022

12
OCc1csc(F)n1 conformer 1, 0.000 eV
O -0.071 -1.841 -1.423
C -0.268 -1.513 -0.062
C 0.037 -0.075 0.207
C 0.909 0.426 1.119
S 0.919 2.148 1.055
C -0.250 2.037 -0.205
F -0.712 3.140 -0.755
N -0.631 0.867 -0.558
H -0.571 -1.203 -1.940
H -1.298 -1.724 0.241
H 0.395 -2.150 0.518
H 1.541 -0.112 1.804

12
OCc1csc(F)n1 conformer 2, 0.022 eV
O -2.077 -0.673 -0.473
C -1.357 0.218 0.359
C 0.094 0.064 0.056
C 0.633 -0.779 -0.860
S 2.349 -0.619 -0.867
C 2.176 0.569 0.366
F 3.252 1.152 0.858
N 0.991 0.843 0.764
H -3.010 -0.565 -0.292
H -1.648 1.257 0.181
H -1.523 -0.000 1.417
H 0.119 -1.465 -1.508

### N=C(Cc1ccc([N+](=O)[O-])cc1)B(O)O

conformer,shape,relative energy (eV)
1,N1-C2-C3-C4 -102°; C2-C3-C4-C5 -91°; C6-C7-N8-O9 2°; N1-C2-B13-O14 -174°; C2-B13-O14-H23 179°; hydrogen bond O15-H···N1 2.24 Å,0.000
2,N1-C2-C3-C4 -111°; C2-C3-C4-C5 -107°; C6-C7-N8-O9 178°; N1-C2-B13-O14 26°; C2-B13-O14-H23 6°,0.157
3,N1-C2-C3-C4 -103°; C2-C3-C4-C5 -108°; C6-C7-N8-O9 2°; N1-C2-B13-O14 -173°; C2-B13-O14-H23 180°,0.207

### COC(CS)(CC(C)=O)OC

conformer,shape,relative energy (eV)
1,C1-O2-C3-C4 178°; O2-C3-C4-S5 -69°; C3-C4-S5-H17 -84°; O2-C3-C6-C7 179°; C3-C6-C7-C8 102°,0.000
2,C1-O2-C3-C4 179°; O2-C3-C4-S5 175°; C3-C4-S5-H17 -55°; O2-C3-C6-C7 -96°; C3-C6-C7-C8 -89°,0.040
3,C1-O2-C3-C4 -180°; O2-C3-C4-S5 -73°; C3-C4-S5-H17 61°; O2-C3-C6-C7 163°; C3-C6-C7-C8 -166°,0.042
4,C1-O2-C3-C4 -54°; O2-C3-C4-S5 -42°; C3-C4-S5-H17 -88°; O2-C3-C6-C7 71°; C3-C6-C7-C8 -81°,0.050
5,C1-O2-C3-C4 -61°; O2-C3-C4-S5 81°; C3-C4-S5-H17 59°; O2-C3-C6-C7 65°; C3-C6-C7-C8 -96°,0.118

### N#CCCCCCC(=O)O

conformer,shape,relative energy (eV)
1,C2-C3-C4-C5 -62°; C3-C4-C5-C6 179°; C4-C5-C6-C7 177°; C5-C6-C7-C8 -71°; C6-C7-C8-O9 -10°,0.000
2,C2-C3-C4-C5 -179°; C3-C4-C5-C6 -180°; C4-C5-C6-C7 179°; C5-C6-C7-C8 -70°; C6-C7-C8-O9 -9°,0.021
3,C2-C3-C4-C5 -62°; C3-C4-C5-C6 -180°; C4-C5-C6-C7 179°; C5-C6-C7-C8 -179°; C6-C7-C8-O9 1°,0.024
4,C2-C3-C4-C5 178°; C3-C4-C5-C6 68°; C4-C5-C6-C7 -179°; C5-C6-C7-C8 71°; C6-C7-C8-O9 10°,0.033
5,C2-C3-C4-C5 61°; C3-C4-C5-C6 177°; C4-C5-C6-C7 179°; C5-C6-C7-C8 -71°; C6-C7-C8-O9 -17°,0.033

### CCOc1cc(F)ccc1SC

conformer,shape,relative energy (eV)
1,C1-C2-O3-C4 -178°; C2-O3-C4-C5 -3°; C9-C10-S11-C12 -117°,0.000
2,C1-C2-O3-C4 -77°; C2-O3-C4-C5 -6°; C9-C10-S11-C12 -119°,0.054
3,C1-C2-O3-C4 -80°; C2-O3-C4-C5 -1°; C9-C10-S11-C12 117°,0.057